# Computed geometry (isolated molecules, Å, at the energy minimum)

19
C8H8O3
C 0.219 0.517 -1.854
H 0.333 -2.501 0.566
C 0.157 -1.443 2.439
O -1.001 0.958 -3.483
O -0.933 1.356 -2.046
H 1.032 0.618 -3.904
H -0.441 1.875 2.721
C -0.053 -0.208 3.047
H -0.057 -0.125 4.124
C -0.264 0.915 2.259
C -0.040 -0.419 0.279
H -0.472 1.693 0.268
H 0.066 -0.860 -3.544
C 0.216 0.194 -3.324
C 0.165 -1.553 1.057
C -0.267 0.819 0.869
H 0.321 -2.324 3.044
H 1.043 1.095 -1.435
O -0.023 -0.608 -1.084

Structure: c1ccc(O[C@H]2COO2)cc1

21
C7H12O2
H -1.610 -0.468 0.059
C -0.289 -2.148 -0.302
H 0.591 2.354 -0.681
H 1.887 2.056 1.446
H -0.911 2.001 0.197
C 0.157 1.784 0.137
H 0.516 -2.345 0.406
H 1.374 0.024 -0.257
H -1.159 -2.761 -0.066
H 0.394 2.571 2.250
O -0.742 -1.842 -2.459
H -0.453 0.221 2.187
C 0.519 0.371 1.715
H 0.106 0.040 -2.337
C -0.646 -0.662 -0.415
C 0.397 0.256 0.178
C -0.747 -0.517 -1.943
H 1.260 -0.244 2.221
O 0.216 -2.501 -1.583
H -1.677 -0.066 -2.283
C 0.817 1.875 1.530

Structure: C1CC(C2COOC2)C1

18
C6H10O2
H -0.882 -1.850 1.502
H 1.549 -0.036 -1.938
H 2.134 -1.185 0.207
C -0.483 -0.369 -0.095
C -1.053 -0.803 1.265
C 0.723 0.517 0.043
H -0.222 -1.238 -0.700
O -2.461 -0.647 1.156
C -1.707 0.338 -0.694
H -2.226 -0.292 -1.418
O -2.561 0.601 0.412
C 2.078 -0.106 0.219
H 2.194 1.533 -1.282
H -1.470 1.305 -1.133
H -0.666 -0.168 2.065
H 0.544 1.436 0.586
C 1.725 0.584 -1.072
H 2.784 0.379 0.875

Structure: C1CC1C1COOC1

18
C6H10O2
C -0.861 -0.509 0.072
O 1.480 1.786 -0.305
C -1.580 -1.469 0.659
O 2.460 0.714 -0.411
H 2.275 -1.267 -0.087
H -1.207 -2.001 1.524
H -1.439 1.310 -0.924
H -2.557 -1.745 0.287
H -0.712 0.128 -1.983
H 1.286 1.543 1.735
C -1.374 0.240 -1.124
H 0.671 -0.682 1.533
C 0.502 -0.148 0.600
H 1.247 -0.638 -1.401
C 0.725 1.357 0.818
C 1.637 -0.445 -0.401
H -2.362 -0.116 -1.404
H -0.192 1.943 0.814

Structure: C=C(C)C1COOC1

15
C5H8O2
H 0.487 -1.208 -0.597
C -0.004 -0.362 -0.118
H -1.734 -1.074 -1.250
C -1.433 -0.202 -0.668
H 2.628 1.785 -0.893
C 2.057 0.872 -0.809
H -1.570 0.707 -1.251
C 0.840 0.861 -0.270
H 2.512 -0.037 -1.180
O -2.266 -0.068 0.475
H 0.406 1.785 0.101
O -1.687 -1.051 1.378
H -0.158 0.199 1.984
H 0.239 -1.528 1.744
C -0.318 -0.679 1.355

Structure: C=CC1COOC1

16
C5H8O3
C -0.491 -0.211 0.169
C 0.662 -0.745 -0.664
O -1.382 1.885 0.695
C 1.943 -1.001 0.086
H 0.093 1.128 1.841
O -1.817 1.539 -0.650
C -1.753 0.117 -0.627
H -1.678 -0.206 -1.662
H -0.700 -0.935 0.958
H -2.644 -0.289 -0.149
O 0.560 -0.951 -1.851
H 0.612 1.678 0.219
C -0.168 1.165 0.786
H 2.695 -1.402 -0.586
H 1.762 -1.699 0.903
H 2.306 -0.073 0.531

Structure: CC(=O)C1COOC1